# Geometry (computed, gas phase, Å, at the energy minimum)

## CC[C@H](F)Cc1ccccc1, C10H13F

24
CC[C@H](F)Cc1ccccc1 C10H13F
C 0.3624 -3.2119 -0.8585
C 0.2636 -1.7094 -1.0748
C -1.0978 -1.1615 -0.7163
F -2.0525 -1.7822 -1.5291
C -1.2386 0.3393 -0.9143
C -0.3994 1.1202 0.0597
C 0.7992 1.7136 -0.3327
C 1.5875 2.4019 0.5841
C 1.1863 2.5032 1.9109
C -0.0096 1.9177 2.3138
C -0.7951 1.2341 1.3934
H 1.3476 -3.5814 -1.1369
H 0.1939 -3.4646 0.1885
H -0.3798 -3.7376 -1.4554
H 1.0068 -1.1879 -0.4692
H 0.4654 -1.4596 -2.1191
H -1.3535 -1.4276 0.3131
H -0.9587 0.5824 -1.9404
H -2.2920 0.5933 -0.7905
H 1.1165 1.6368 -1.3648
H 2.5124 2.8585 0.2613
H 1.7974 3.0371 2.6246
H -0.3322 1.9968 3.3423
H -1.7298 0.7885 1.7104

Rotational constants (GHz): 2.176, 0.580, 0.545

## CCC[C@H](F)C(=O)O, C5H9FO2

17
CCC[C@H](F)C(=O)O C5H9FO2
C -1.5432 1.3820 -1.2252
C -0.4635 0.3867 -0.8273
C 0.0155 0.6239 0.5985
C 1.0938 -0.3405 1.0400
F 2.2210 -0.2013 0.2200
C 0.6144 -1.7841 0.9815
O -0.3223 -2.1561 1.6275
O 1.2959 -2.5949 0.1642
H -2.4113 1.2939 -0.5721
H -1.1737 2.4052 -1.1528
H -1.8749 1.2173 -2.2485
H -0.8525 -0.6302 -0.9157
H 0.3830 0.4649 -1.5107
H 0.4061 1.6374 0.7037
H -0.8139 0.5157 1.2992
H 1.4179 -0.1366 2.0593
H 2.0075 -2.0835 -0.2415

Rotational constants (GHz): 2.925, 1.327, 1.140

## CCC[C@H](F)[C@@H]1CO1, C6H11FO

19
CCC[C@H](F)[C@@H]1CO1 C6H11FO
C -1.9124 2.0115 0.9281
C -0.8349 0.9821 1.2337
C -0.1795 0.4501 -0.0328
C 0.9054 -0.5662 0.2451
F 1.8935 0.0355 1.0242
C 1.5468 -1.0752 -1.0046
C 1.0208 -2.2647 -1.6693
O 2.2267 -2.3243 -0.9076
H -2.3737 2.3853 1.8405
H -2.6986 1.5832 0.3057
H -1.4928 2.8634 0.3925
H -0.0696 1.4210 1.8732
H -1.2670 0.1469 1.7902
H 0.2544 1.2755 -0.6036
H -0.9309 -0.0217 -0.6715
H 0.5225 -1.4114 0.8219
H 2.0653 -0.3287 -1.5969
H 1.1444 -2.3745 -2.7383
H 0.1795 -2.7877 -1.2306

Rotational constants (GHz): 4.478, 0.977, 0.851

## CCC[C@H](F)CO, C5H11FO

18
CCC[C@H](F)CO C5H11FO
C -1.5171 -1.4429 1.8111
C -0.6667 -0.2548 1.3873
C -0.1591 -0.3991 -0.0405
C 0.7189 0.7458 -0.4812
F -0.0188 1.9396 -0.4186
C 1.2102 0.6174 -1.9014
O 2.0317 1.7023 -2.2759
H -1.8763 -1.3295 2.8324
H -0.9463 -2.3703 1.7577
H -2.3858 -1.5502 1.1612
H 0.1858 -0.1502 2.0624
H -1.2444 0.6660 1.4689
H 0.4205 -1.3220 -0.1335
H -1.0035 -0.4806 -0.7298
H 1.5654 0.8817 0.1950
H 0.3459 0.5255 -2.5670
H 1.8150 -0.2830 -1.9972
H 1.5246 2.5043 -2.1308

Rotational constants (GHz): 7.044, 1.122, 1.023